**Conformers, calculated (gas phase, atoms numbered as in the SMILES, hydrogens last, machine-learned potential, ±0.004 eV)**

**c1cc(CS[C@@H]2CCC[C@@H]3CNC[C@H]32)ncn1**

{"conformer": "1", "shape": "C2-C3-C4-S5 73°; C3-C4-S5-C6 62°; C4-S5-C6-C7 -156°; S5 on C6 equatorial; C11 on C10 equatorial; C13 on C14 equatorial", "energy_above_the_lowest_ev": 0.000}
{"conformer": "2", "shape": "C2-C3-C4-S5 59°; C3-C4-S5-C6 63°; C4-S5-C6-C7 48°; S5 on C6 equatorial; C11 on C10 equatorial; C13 on C14 equatorial", "energy_above_the_lowest_ev": 0.001}
{"conformer": "3", "shape": "C2-C3-C4-S5 -73°; C3-C4-S5-C6 -64°; C4-S5-C6-C7 -115°; S5 on C6 equatorial; C11 on C10 equatorial; C13 on C14 equatorial", "energy_above_the_lowest_ev": 0.011}
{"conformer": "4", "shape": "C2-C3-C4-S5 -70°; C3-C4-S5-C6 -168°; C4-S5-C6-C7 -65°; S5 on C6 equatorial; C11 on C10 equatorial; C13 on C14 equatorial", "energy_above_the_lowest_ev": 0.104}
{"conformer": "5", "shape": "C2-C3-C4-S5 79°; C3-C4-S5-C6 179°; C4-S5-C6-C7 -154°; S5 on C6 equatorial; C11 on C10 equatorial; C13 on C14 equatorial", "energy_above_the_lowest_ev": 0.116}

**c1cc(CS[C@@H]2CCC[C@H]3CNC[C@@H]32)ncn1**

{"conformer": "1", "shape": "C2-C3-C4-S5 74°; C3-C4-S5-C6 62°; C4-S5-C6-C7 -101°; S5 on C6 axial; C11 on C10 equatorial; C13 on C14 equatorial", "energy_above_the_lowest_ev": 0.000}
{"conformer": "2", "shape": "C2-C3-C4-S5 -71°; C3-C4-S5-C6 -64°; C4-S5-C6-C7 -75°; S5 on C6 axial; C11 on C10 equatorial; C13 on C14 equatorial", "energy_above_the_lowest_ev": 0.004}
{"conformer": "3", "shape": "C2-C3-C4-S5 73°; C3-C4-S5-C6 68°; C4-S5-C6-C7 -141°; S5 on C6 axial; C11 on C10 equatorial; C13 on C14 equatorial", "energy_above_the_lowest_ev": 0.004}
{"conformer": "4", "shape": "C2-C3-C4-S5 69°; C3-C4-S5-C6 65°; C4-S5-C6-C7 -142°; S5 on C6 axial; C11 on C10 equatorial; C13 on C14 equatorial", "energy_above_the_lowest_ev": 0.006}
{"conformer": "5", "shape": "C2-C3-C4-S5 100°; C3-C4-S5-C6 -63°; C4-S5-C6-C7 -69°; S5 on C6 axial; C11 on C10 equatorial; C13 on C14 equatorial", "energy_above_the_lowest_ev": 0.061}

**c1cc(CS[C@@H]2CCCc3scnc32)co1**

{"conformer": "1", "shape": "C2-C3-C4-S5 71°; C3-C4-S5-C6 61°; C4-S5-C6-C7 -169°", "energy_above_the_lowest_ev": 0.000}
{"conformer": "2", "shape": "C2-C3-C4-S5 68°; C3-C4-S5-C6 54°; C4-S5-C6-C7 -163°", "energy_above_the_lowest_ev": 0.032}
{"conformer": "3", "shape": "C2-C3-C4-S5 -97°; C3-C4-S5-C6 60°; C4-S5-C6-C7 -167°", "energy_above_the_lowest_ev": 0.055}
{"conformer": "4", "shape": "C2-C3-C4-S5 -62°; C3-C4-S5-C6 -62°; C4-S5-C6-C7 87°", "energy_above_the_lowest_ev": 0.072}